A distorted molecule: computed positions (Å) and forces (meV/Å, ±9); atoms in the order of the SMILES, hydrogens last

Nc1ccc(CC(=O)[C@@H](O)c2ccncc2)cc1

Energy above the relaxed shape: 3128 meV

Positions:
N1 1.341 -1.917 4.255
C2 0.632 -1.188 3.279
C3 1.272 -0.074 2.735
C4 0.504 0.639 1.707
C5 -0.684 0.277 1.357
C6 -1.464 1.077 0.188
C7 -1.991 0.165 -0.941
O8 -3.189 0.142 -1.190
C9 -0.907 -0.660 -1.657
O10 -1.577 -1.408 -2.679
C11 0.106 0.208 -2.279
C12 -0.211 0.995 -3.407
C13 0.824 1.847 -3.866
N14 2.087 1.977 -3.343
C15 2.322 1.133 -2.230
C16 1.453 0.397 -1.668
C17 -1.247 -0.762 1.873
C18 -0.698 -1.546 2.927
H19 0.682 -2.485 4.855
H20 2.061 -1.431 4.744
H21 2.219 0.207 3.001
H22 1.113 1.536 1.302
H23 -2.354 1.524 0.581
H24 -0.818 1.795 -0.144
H25 -0.397 -1.286 -0.889
H26 -2.552 -1.252 -2.498
H27 -1.048 0.880 -3.869
H28 0.722 2.419 -4.739
H29 3.314 1.348 -1.800
H30 1.681 -0.302 -0.810
H31 -2.330 -1.209 1.641
H32 -1.050 -2.412 3.254

Forces:
N1 -2281 -1647 171
C2 577 82 1387
C3 -4707 -122 -2726
C4 8362 2363 2868
C5 -3649 3837 -5772
C6 -919 -3213 1780
C7 344 1175 1412
O8 1468 -623 -353
C9 -1448 -1048 -393
O10 -1021 237 911
C11 2109 2257 -316
C12 6554 -104 4032
C13 1981 -535 1184
N14 -2175 -1855 795
C15 4412 5792 -3268
C16 -6167 -5611 2242
C17 -5458 -7478 3823
C18 3525 4813 -2869
H19 1589 1081 -782
H20 95 193 326
H21 2130 677 586
H22 -1572 -1439 304
H23 -357 415 435
H24 1615 1869 -1184
H25 -546 20 -436
H26 1465 -287 -334
H27 -5104 -470 -2838
H28 -538 763 -1012
H29 -458 -581 -235
H30 -139 1143 -916
H31 2291 1614 -185
H32 -1979 -3317 1360